Effects of one substituent (computed, gas phase, 298.15 K, machine-learned potential, ±3 kJ/mol)

**Bond dissociation enthalpy**

substituent	molecule	product	bond dissociation enthalpy (kJ/mol)
acetoxy	CC(=O)Oc1cccc(OCS(C)(=O)=O)c1	CC(=O)Oc1cccc(O[CH]S(C)(=O)=O)c1 + [H]	405.1
dimethylamino	CN(C)c1cccc(OCS(C)(=O)=O)c1	CN(C)c1cccc(O[CH]S(C)(=O)=O)c1 + [H]	403.5
vinyl	C=Cc1cccc(OCS(C)(=O)=O)c1	C=Cc1cccc(O[CH]S(C)(=O)=O)c1 + [H]	404.9
cyclopropyl	CS(=O)(=O)COc1cccc(C2CC2)c1	CS(=O)(=O)[CH]Oc1cccc(C2CC2)c1 + [H]	404.7
H	CS(=O)(=O)COc1ccccc1	CS(=O)(=O)[CH]Oc1ccccc1 + [H]	403.4
carbamoyl	CS(=O)(=O)COc1cccc(C(N)=O)c1	CS(=O)(=O)[CH]Oc1cccc(C(N)=O)c1 + [H]	410.2
carboxy	CS(=O)(=O)COc1cccc(C(=O)O)c1	CS(=O)(=O)[CH]Oc1cccc(C(=O)O)c1 + [H]	406.0
methyl	Cc1cccc(OCS(C)(=O)=O)c1	Cc1cccc(O[CH]S(C)(=O)=O)c1 + [H]	403.2

**Deprotonation enthalpy**

substituent	molecule	product	deprotonation enthalpy (kJ/mol)
ethyl	CCCC(=O)Nc1cccc([N+](=O)[O-])c1	CCCC(=O)[N-]c1cccc([N+](=O)[O-])c1	1410.7
acetoxy	CC(=O)OCC(=O)Nc1cccc([N+](=O)[O-])c1	CC(=O)OCC(=O)[N-]c1cccc([N+](=O)[O-])c1	1394.5
methylthio	CSCC(=O)Nc1cccc([N+](=O)[O-])c1	CSCC(=O)[N-]c1cccc([N+](=O)[O-])c1	1406.2
bromo	O=C(CBr)Nc1cccc([N+](=O)[O-])c1	O=C(CBr)[N-]c1cccc([N+](=O)[O-])c1	1389.3
methoxycarbonyl	COC(=O)CC(=O)Nc1cccc([N+](=O)[O-])c1	COC(=O)CC(=O)[N-]c1cccc([N+](=O)[O-])c1	1401.9
acetyl	CC(=O)CC(=O)Nc1cccc([N+](=O)[O-])c1	CC(=O)CC(=O)[N-]c1cccc([N+](=O)[O-])c1	1392.3
methyl	CCC(=O)Nc1cccc([N+](=O)[O-])c1	CCC(=O)[N-]c1cccc([N+](=O)[O-])c1	1413.3
hydroxy	O=C(CO)Nc1cccc([N+](=O)[O-])c1	O=C(CO)[N-]c1cccc([N+](=O)[O-])c1	1378.6